Computed conformers of CCOB(O)n1nnc(/N=C/[C@@H]2C[C@@H]2[N+](=O)[O-])n1 (gas phase, atoms numbered as in the SMILES, hydrogens last, from a machine-learned potential, ±0.1 kcal/mol):

conformer  shape                                                                                                                          energy above the lowest (kcal/mol)
1          C1-C2-O3-B4 -90°; C2-O3-B4-O5 -2°; O3-B4-O5-H24 -179°; O3-B4-N6-N7 -2°; N8-C9-N10-C11 -20°; hydrogen bond O5-H···N18 2.28 Å    0.00
2          C1-C2-O3-B4 -176°; C2-O3-B4-O5 179°; O3-B4-O5-H24 -180°; O3-B4-N6-N7 -1°; N8-C9-N10-C11 -14°; hydrogen bond O5-H···N18 2.25 Å  1.93
3          C1-C2-O3-B4 -88°; C2-O3-B4-O5 -178°; O3-B4-O5-H24 179°; O3-B4-N6-N7 5°; N8-C9-N10-C11 4°; hydrogen bond O5-H···N18 2.24 Å      1.95
4          C1-C2-O3-B4 -93°; C2-O3-B4-O5 -176°; O3-B4-O5-H24 2°; O3-B4-N6-N7 14°; N8-C9-N10-C11 11°                                       4.26
5          C1-C2-O3-B4 87°; C2-O3-B4-O5 179°; O3-B4-O5-H24 179°; O3-B4-N6-N7 -6°; N8-C9-N10-C11 152°; hydrogen bond O5-H···N18 2.25 Å     5.18